Conformers (computed, gas phase, atoms numbered as in the SMILES, hydrogens last, ±0.004 eV):

**C[S@](=O)/C=C/[C@@H]1C[C@H]1O**

conformer: shape, energy above the lowest (eV)
1: C1-S2-C4-C5 118°; C4-C5-C6-C7 -145°; C7-C8-O9-H19 151°, 0.000
2: C1-S2-C4-C5 117°; C4-C5-C6-C7 -146°; C7-C8-O9-H19 -75°, 0.006
3: C1-S2-C4-C5 118°; C4-C5-C6-C7 3°; C7-C8-O9-H19 151°, 0.036
4: C1-S2-C4-C5 119°; C4-C5-C6-C7 -12°; C7-C8-O9-H19 -76°, 0.060
5: C1-S2-C4-C5 -123°; C4-C5-C6-C7 -145°; C7-C8-O9-H19 -76°, 0.083

**C[S@](=O)/C=C/[C@@H]1C[C@@H]1O**

1: C1-S2-C4-C5 119°; C4-C5-C6-C7 -144°; C7-C8-O9-H19 -144°, 0.000
2: C1-S2-C4-C5 117°; C4-C5-C6-C7 24°; C7-C8-O9-H19 -138°, 0.025
3: C1-S2-C4-C5 -124°; C4-C5-C6-C7 -147°; C7-C8-O9-H19 -149°, 0.032
4: C1-S2-C4-C5 -122°; C4-C5-C6-C7 -140°; C7-C8-O9-H19 74°, 0.069
5: C1-S2-C4-C5 -115°; C4-C5-C6-C7 -7°; C7-C8-O9-H19 73°, 0.129

**NCCc1ccc(C(F)(F)F)cc1**

1: H14-N1-C2-C3 67°; N1-C2-C3-C4 -63°; C2-C3-C4-C5 -80°; C6-C7-C8-F9 -31°, 0.000
2: H14-N1-C2-C3 -66°; N1-C2-C3-C4 -179°; C2-C3-C4-C5 -89°; C6-C7-C8-F9 -151°, 0.036
3: H14-N1-C2-C3 169°; N1-C2-C3-C4 -71°; C2-C3-C4-C5 -101°; C6-C7-C8-F9 -152°, 0.060

**CSC[C@H](C)CF**

1: C1-S2-C3-C4 75°; S2-C3-C4-C5 -170°; C3-C4-C6-F7 63°, 0.000
2: C1-S2-C3-C4 -98°; S2-C3-C4-C5 -176°; C3-C4-C6-F7 60°, 0.007
3: C1-S2-C3-C4 -177°; S2-C3-C4-C5 -168°; C3-C4-C6-F7 63°, 0.023
4: C1-S2-C3-C4 -66°; S2-C3-C4-C5 -61°; C3-C4-C6-F7 -174°, 0.030
5: C1-S2-C3-C4 166°; S2-C3-C4-C5 56°; C3-C4-C6-F7 -59°, 0.030

**Nc1cccc(C(=O)OCBr)c1**

1: H13-N1-C2-C3 -157°; C5-C6-C7-O8 178°; C6-C7-O9-C10 180°; C7-O9-C10-Br11 -178°, 0.000
2: H13-N1-C2-C3 -26°; C5-C6-C7-O8 -2°; C6-C7-O9-C10 180°; C7-O9-C10-Br11 179°, 0.004

**CO[C@H]1C[C@H]2CC[C@H](NC(=O)c3conn3)[C@@]23N[C@H]3C1**

1: C1-O2-C3-C4 76°; C7-C8-N9-C10 160°; C8-N9-C10-O11 0°; N9-C10-C12-C13 180°, 0.000
2: C1-O2-C3-C4 169°; C7-C8-N9-C10 75°; C8-N9-C10-O11 -1°; N9-C10-C12-C13 -180°, 0.062
3: C1-O2-C3-C4 73°; C7-C8-N9-C10 72°; C8-N9-C10-O11 -3°; N9-C10-C12-C13 -179°; hydrogen bond N18-H···O2 2.20 Å, 0.107
4: C1-O2-C3-C4 166°; C7-C8-N9-C10 -68°; C8-N9-C10-O11 0°; N9-C10-C12-C13 -180°, 0.114
5: C1-O2-C3-C4 -69°; C7-C8-N9-C10 161°; C8-N9-C10-O11 2°; N9-C10-C12-C13 -180°, 0.124